**Enthalpies of isomers of C8H13NO2 (computed, gas phase, 298.15 K, machine-learned potential, ±0.02 eV)**

isomer: relative enthalpy (eV)
O=C(O)C[N@@]1C[C@@H]1C1CCC1: 1.490
C=C(C)CC(=O)CNC(C)=O: 0.000